**Enthalpies of isomers, calculated (gas phase, 298.15 K)**

C17H26N2O4 (±0.3 kcal/mol):

isomer,enthalpy above the lowest of these (kcal/mol)
C=C[C@H](C)OC[C@@H]1C[C@@]1(CO[C@H](CCO)c1ccncn1)OC,5.2
C=C[C@H](C)OC[C@H]1C[C@]1(CO[C@H](CCO)c1ccncn1)OC,2.3
C=C[C@H](C)OC[C@@H]1C[C@]1(CO[C@H](CCO)c1ccncn1)OC,0.4
C=C[C@H](C)OC[C@H]1C[C@]1(CO[C@@H](CCO)c1ccncn1)OC,0.0

C14H26F4N2O2 (±0.3 kcal/mol):

isomer,enthalpy above the lowest of these (kcal/mol)
CN[C@]1(OC)O[C@](N)(C(F)(F)F)[C@H](F)[C@H]1C(C)(C)CC(C)C,2.0
CN[C@]1(OC)O[C@](N)(C(F)(F)F)[C@@H](F)[C@H]1C(C)(C)CC(C)C,1.9
CN[C@]1(OC)O[C@](N)(C(F)(F)F)[C@H](F)[C@@H]1C(C)(C)CC(C)C,1.8
CN[C@]1(OC)O[C@@](N)(C(F)(F)F)[C@H](F)[C@H]1C(C)(C)CC(C)C,0.0

C13H17NO2 (±0.3 kcal/mol):

isomer,enthalpy above the lowest of these (kcal/mol)
CC(C)(C)[C@H]1COC(=O)[C@H]1c1ccncc1,3.2
CC(C)(C)[C@H]1COC(=O)[C@@H]1c1ccncc1,0.0

C17H12N4O2S (±1 kcal/mol):

isomer,enthalpy above the lowest of these (kcal/mol)
Cc1cccc2c(S(=O)(=O)c3ccc4ncnnc4n3)cccc12,16.8
O=S(=O)(Nc1ccccc1)c1cc2ccccc2c2ncnnc12,0.0

C8H13NO (±0.2 kcal/mol):

isomer,enthalpy above the lowest of these (kcal/mol)
C=C[C@H]1C(=O)N[C@H]1C(C)C,1.0
C=C[C@H]1C(=O)N[C@@H]1C(C)C,0.0

C16H24N2O (±0.3 kcal/mol):

isomer,enthalpy above the lowest of these (kcal/mol)
c1cncc(NC[C@H]2COC[C@@H]3CCCCC[C@@H]32)c1,3.4
c1cncc(NC[C@H]2COC[C@H]3CCCCC[C@@H]23)c1,3.0
c1cncc(NC[C@H]2COC[C@H]3CCCCC[C@H]23)c1,0.8
c1cncc(NC[C@H]2COC[C@@H]3CCCCC[C@H]32)c1,0.0